A distorted molecule, calculated forces (eV/Å, ±0.009) and positions (Å). Atoms in the order of the SMILES, hydrogens last

CC(=O)N[C@H]1CC[C@@H](C(F)(F)F)CC1:

Energy above the relaxed shape: 1.46 eV

atom Fx Fy Fz x y z
C1 -0.02 0.00 0.02 2.62 1.29 -3.13
C2 0.05 0.02 -0.03 2.02 1.37 -1.74
O3 -0.01 -0.01 0.01 2.57 1.97 -0.84
N4 -0.03 -0.04 0.03 0.84 0.72 -1.57
C5 -0.01 0.05 -0.04 0.20 0.64 -0.27
C6 0.02 0.02 0.03 -1.29 0.39 -0.44
C7 -0.06 0.05 -0.04 -1.99 0.33 0.92
C8 -1.15 0.09 0.07 -1.36 -0.67 1.89
C9 -1.37 -1.15 -0.14 -1.77 -2.10 1.60
F10 -1.27 0.56 -0.73 -1.26 -2.95 2.51
F11 -1.17 0.25 1.04 -1.37 -2.54 0.40
F12 4.89 0.52 -0.16 -3.50 -2.28 1.66
C13 0.16 -0.25 -0.10 0.16 -0.49 1.97
C14 -0.02 -0.03 -0.01 0.84 -0.44 0.61
H15 0.01 0.00 0.00 3.49 0.64 -3.09
H16 0.00 0.00 -0.01 1.92 0.91 -3.87
H17 0.00 0.00 0.00 2.95 2.28 -3.42
H18 0.00 0.01 0.00 0.47 0.17 -2.33
H19 0.00 0.00 0.00 0.36 1.60 0.21
H20 -0.01 -0.01 -0.02 -1.44 -0.55 -0.99
H21 0.00 -0.02 0.01 -1.73 1.19 -1.04
H22 0.03 -0.05 0.04 -3.05 0.11 0.79
H23 0.02 -0.01 0.00 -1.92 1.31 1.38
H24 0.00 0.01 -0.01 -1.78 -0.49 2.88
H25 -0.10 0.00 0.01 0.35 0.45 2.49
H26 0.03 0.01 0.01 0.60 -1.28 2.59
H27 0.01 0.01 0.00 0.76 -1.40 0.10
H28 0.01 0.00 0.01 1.90 -0.21 0.73